Geometry and vibrations, calculated (isolated molecules, Å, at the energy minimum)

COC(=O)[C@@H]1C[C@@H]2[C@H]3NCO[C@@H]3CCN[C@@H]21, C11H18N2O3:

Vibrational wavenumbers, cm⁻¹: 27, 46, 90, 110, 143, 158, 172, 182, 213, 238, 290, 306, 328, 342, 371, 416, 436, 487, 511, 579, 592, 662, 717, 738, 785, 825, 835, 847, 888, 908, 910, 937, 956, 969, 989, 1009, 1021, 1057, 1064, 1087, 1101, 1116, 1124, 1146, 1150, 1166, 1185, 1188, 1203, 1205, 1220, 1227, 1247, 1260, 1271, 1273, 1280, 1308, 1310, 1331, 1350, 1367, 1370, 1380, 1394, 1412, 1418, 1433, 1473, 1480, 1488, 1494, 1497, 1498, 1508, 1512, 1538, 1773, 2947, 2968, 2978, 3035, 3038, 3042, 3050, 3068, 3070, 3086, 3087, 3094, 3122, 3148, 3150, 3182, 3485, 3522
Zero-point energy: 778 kJ/mol
Entropy at 298.15 K (vibrations below 60 cm^-1 counted as 60): 497.2 J/(mol K)
Rotational constants (GHz): 1.152, 0.304, 0.265

34
C11H18N2O3
C -1.082 -0.448 -1.427
H 2.724 0.905 -0.430
H 3.054 -2.856 -0.300
H 0.925 -1.471 0.089
H -4.476 -0.444 1.730
C 0.333 0.124 -1.198
H -0.906 1.268 1.664
C -2.813 0.796 0.125
C 2.523 -0.045 0.084
H -1.372 -0.690 -2.445
C 2.247 0.215 1.549
H -1.270 -1.305 -0.785
O -3.655 -0.205 -0.161
H 4.087 -2.216 -1.606
H 2.338 -0.997 -2.406
H 0.714 0.620 -2.095
C 1.387 -0.786 -0.628
C -0.264 1.187 -0.231
H -5.368 -1.136 0.346
N -0.150 0.814 1.166
C 1.122 1.218 1.769
H 0.959 1.324 2.841
H -5.379 0.625 0.646
H 1.996 -0.732 2.030
C -1.656 0.849 -0.823
O -2.987 1.572 1.035
H 3.156 0.595 2.019
H 0.078 2.214 -0.410
C 3.270 -1.988 -0.926
N 2.075 -1.600 -1.633
H -1.911 1.569 -1.602
O 3.659 -0.894 -0.082
C -4.795 -0.289 0.703
H 1.437 2.203 1.392

CC(=O)OCOC(=O)OCC(C)C, C8H14O5:

Vibrational wavenumbers, cm⁻¹: 28, 32, 45, 56, 71, 83, 87, 143, 204, 223, 255, 262, 308, 329, 359, 398, 417, 462, 520, 596, 634, 673, 709, 803, 837, 850, 910, 935, 946, 976, 987, 1009, 1023, 1073, 1085, 1153, 1163, 1197, 1211, 1216, 1248, 1304, 1323, 1341, 1355, 1390, 1409, 1412, 1418, 1432, 1463, 1480, 1487, 1491, 1495, 1500, 1506, 1513, 1521, 1812, 1825, 3032, 3036, 3040, 3068, 3074, 3105, 3114, 3118, 3120, 3130, 3136, 3143, 3185, 3206
Zero-point energy: 589 kJ/mol
Entropy at 298.15 K (vibrations below 60 cm^-1 counted as 60): 516.9 J/(mol K)
Rotational constants (GHz): 2.384, 0.292, 0.287

27
C8H14O5
H -0.242 5.695 -1.864
H -0.269 -3.501 2.238
O -1.263 4.390 0.096
C -0.594 -2.953 0.176
C -0.193 4.166 -0.398
C 0.162 2.394 1.100
C -0.241 -1.848 -0.802
O -0.777 -0.586 -0.363
H 1.392 5.275 -1.281
H 0.977 -4.281 -0.495
C 0.087 0.267 0.170
O 0.652 3.193 0.047
H -0.364 -1.763 1.980
H -1.683 -2.981 0.262
C 0.414 4.888 -1.559
H -0.383 -5.102 0.265
H 1.088 -2.642 1.500
O 1.275 0.128 0.279
H -0.503 2.967 1.734
H 1.033 2.008 1.616
H -0.699 -2.029 -1.772
H 0.838 -1.755 -0.917
H 0.557 4.189 -2.380
C 0.001 -2.697 1.554
H -0.540 -4.477 -1.377
O -0.618 1.336 0.587
C -0.109 -4.280 -0.395